Computed proton affinities (isolated molecules, 298.15 K, from a machine-learned potential, ±1.8 kJ/mol)

trimethylphosphine oxide, CP(C)(C)=O

ion formed,atom,proton affinity (kJ/mol)
CP(C)(C)=[OH+],O,920.5

CS(=O)CP(C)(C)=O

ion formed,atom,proton affinity (kJ/mol)
CS(=O)CP(C)(C)=[OH+],O,940.8
CS(=[OH+])CP(C)(C)=O,O,935.5

CSCP(C)(C)=O

ion formed,atom,proton affinity (kJ/mol)
CSCP(C)(C)=[OH+],O,923.4

C=C(C)CS

ion formed,atom,proton affinity (kJ/mol)
C=C(C)C[SH2+],S,795.3